Calculated conformers (isolated molecules, atoms numbered as in the SMILES, hydrogens last, machine-learned potential, ±0.4 kJ/mol)

C[S@@](=O)[C@@H]1C(=O)OC[C@@H]1c1ccc(F)cc1

{"conformer": "1", "shape": "C1-S2-C4-C5 -63°; C8-C9-C10-C11 140°", "relative_energy_kj_per_mol": 0.00}
{"conformer": "2", "shape": "C1-S2-C4-C5 51°; C8-C9-C10-C11 151°", "relative_energy_kj_per_mol": 13.27}
{"conformer": "3", "shape": "C1-S2-C4-C5 -72°; C8-C9-C10-C11 143°", "relative_energy_kj_per_mol": 19.05}
{"conformer": "4", "shape": "C1-S2-C4-C5 170°; C8-C9-C10-C11 -70°", "relative_energy_kj_per_mol": 24.45}
{"conformer": "5", "shape": "C1-S2-C4-C5 72°; C8-C9-C10-C11 9°", "relative_energy_kj_per_mol": 29.24}

C[S@@](=O)[C@H]1C(=O)OC[C@@H]1c1ccc(F)cc1

{"conformer": "1", "shape": "C1-S2-C4-C5 78°; C8-C9-C10-C11 149°", "relative_energy_kj_per_mol": 0.00}
{"conformer": "2", "shape": "C1-S2-C4-C5 79°; C8-C9-C10-C11 -54°", "relative_energy_kj_per_mol": 4.60}
{"conformer": "3", "shape": "C1-S2-C4-C5 166°; C8-C9-C10-C11 138°", "relative_energy_kj_per_mol": 6.14}

C[S@@](=O)[C@H]1C(=O)OC[C@H]1c1ccc(F)cc1

{"conformer": "1", "shape": "C1-S2-C4-C5 69°; C8-C9-C10-C11 33°", "relative_energy_kj_per_mol": 0.00}
{"conformer": "2", "shape": "C1-S2-C4-C5 168°; C8-C9-C10-C11 36°", "relative_energy_kj_per_mol": 12.97}
{"conformer": "3", "shape": "C1-S2-C4-C5 59°; C8-C9-C10-C11 38°", "relative_energy_kj_per_mol": 13.31}
{"conformer": "4", "shape": "C1-S2-C4-C5 -32°; C8-C9-C10-C11 -154°", "relative_energy_kj_per_mol": 18.25}

O=C(C(=O)c1cccs1)c1ccco1

{"conformer": "1", "shape": "O1-C2-C3-O4 145°; C2-C3-C5-C6 -4°; O1-C2-C10-C11 179°", "relative_energy_kj_per_mol": 0.00}
{"conformer": "2", "shape": "O1-C2-C3-O4 171°; C2-C3-C5-C6 -179°; O1-C2-C10-C11 180°", "relative_energy_kj_per_mol": 0.52}
{"conformer": "3", "shape": "O1-C2-C3-O4 179°; C2-C3-C5-C6 0°; O1-C2-C10-C11 -180°", "relative_energy_kj_per_mol": 1.67}
{"conformer": "4", "shape": "O1-C2-C3-O4 126°; C2-C3-C5-C6 -2°; O1-C2-C10-C11 -5°", "relative_energy_kj_per_mol": 6.08}
{"conformer": "5", "shape": "O1-C2-C3-O4 -179°; C2-C3-C5-C6 0°; O1-C2-C10-C11 0°", "relative_energy_kj_per_mol": 14.77}